Conformers, computed (gas phase, atoms numbered as in the SMILES, hydrogens last, ±0.4 kJ/mol)

**CC(=O)CC[C@@H](N)O**

conformer	shape	energy above the lowest (kJ/mol)
1	C1-C2-C4-C5 -94°; C2-C4-C5-C6 -53°; C4-C5-C6-N7 -168°; C5-C6-N7-H17 -179°; C5-C6-O8-H19 76°; hydrogen bond O8-H···O3 2.11 Å	0.0
2	C1-C2-C4-C5 -171°; C2-C4-C5-C6 73°; C4-C5-C6-N7 67°; C5-C6-N7-H17 -177°; C5-C6-O8-H19 64°	1.4
3	C1-C2-C4-C5 -166°; C2-C4-C5-C6 83°; C4-C5-C6-N7 -52°; C5-C6-N7-H17 -163°; C5-C6-O8-H19 -91°; hydrogen bond N7-H···O3 2.27 Å	2.3
4	C1-C2-C4-C5 147°; C2-C4-C5-C6 -81°; C4-C5-C6-N7 54°; C5-C6-N7-H17 178°; C5-C6-O8-H19 56°	2.6
5	C1-C2-C4-C5 172°; C2-C4-C5-C6 -73°; C4-C5-C6-N7 -179°; C5-C6-N7-H17 -47°; C5-C6-O8-H19 -80°	2.7

**C#CCC[C@@H](C)OC(=O)COC(F)(F)F**

conformer	shape	energy above the lowest (kJ/mol)
1	C2-C3-C4-C5 -60°; C3-C4-C5-C6 180°; C4-C5-O7-C8 157°; C5-O7-C8-O9 1°; O7-C8-C10-O11 -174°	0.0
2	C2-C3-C4-C5 -58°; C3-C4-C5-C6 -177°; C4-C5-O7-C8 156°; C5-O7-C8-O9 3°; O7-C8-C10-O11 11°	0.4
3	C2-C3-C4-C5 -61°; C3-C4-C5-C6 -178°; C4-C5-O7-C8 156°; C5-O7-C8-O9 3°; O7-C8-C10-O11 19°	0.6
4	C2-C3-C4-C5 -60°; C3-C4-C5-C6 179°; C4-C5-O7-C8 157°; C5-O7-C8-O9 0°; O7-C8-C10-O11 -180°	1.1
5	C2-C3-C4-C5 56°; C3-C4-C5-C6 60°; C4-C5-O7-C8 156°; C5-O7-C8-O9 -3°; O7-C8-C10-O11 -18°	3.4

**C/C(=C/CCO)C(=O)O**

conformer	shape	energy above the lowest (kJ/mol)
1	C2-C3-C4-C5 98°; C3-C4-C5-O6 -59°; C4-C5-O6-H18 -32°; C1-C2-C7-O8 155°; C2-C7-O9-H19 179°; hydrogen bond O6-H···O8 1.99 Å	0.0
2	C2-C3-C4-C5 88°; C3-C4-C5-O6 179°; C4-C5-O6-H18 69°; C1-C2-C7-O8 166°; C2-C7-O9-H19 180°	7.9
3	C2-C3-C4-C5 93°; C3-C4-C5-O6 61°; C4-C5-O6-H18 -177°; C1-C2-C7-O8 164°; C2-C7-O9-H19 180°	8.8
4	C2-C3-C4-C5 -164°; C3-C4-C5-O6 -62°; C4-C5-O6-H18 178°; C1-C2-C7-O8 174°; C2-C7-O9-H19 180°	10.1

**COC(=O)[C@@H]1[C@@H](C)[C@@H](SCc2c(P(C)C)coc2C)C[C@H]1C(=O)O**

conformer	shape	energy above the lowest (kJ/mol)
1	C1-O2-C3-O4 0°; O2-C3-C5-C6 -83°; C6-C8-S9-C10 167°; C8-S9-C10-C11 45°; S9-C10-C11-C12 50°	0.0
2	C1-O2-C3-O4 0°; O2-C3-C5-C6 -76°; C6-C8-S9-C10 173°; C8-S9-C10-C11 46°; S9-C10-C11-C12 51°	5.5
3	C1-O2-C3-O4 0°; O2-C3-C5-C6 -169°; C6-C8-S9-C10 -87°; C8-S9-C10-C11 60°; S9-C10-C11-C12 63°	11.5
4	C1-O2-C3-O4 -1°; O2-C3-C5-C6 -75°; C6-C8-S9-C10 -62°; C8-S9-C10-C11 -172°; S9-C10-C11-C12 95°	13.6
5	C1-O2-C3-O4 2°; O2-C3-C5-C6 -43°; C6-C8-S9-C10 -82°; C8-S9-C10-C11 72°; S9-C10-C11-C12 75°; hydrogen bond O24-H···O4 1.85 Å	18.1

**COc1cc(CO)n[nH]1**

conformer	shape	energy above the lowest (kJ/mol)
1	C1-O2-C3-C4 -1°; C4-C5-C6-O7 179°; C5-C6-O7-H16 1°; hydrogen bond O7-H···N8 2.05 Å	0.0
2	C1-O2-C3-C4 0°; C4-C5-C6-O7 68°; C5-C6-O7-H16 56°	1.3
3	C1-O2-C3-C4 0°; C4-C5-C6-O7 1°; C5-C6-O7-H16 -178°	8.8
4	C1-O2-C3-C4 -180°; C4-C5-C6-O7 -174°; C5-C6-O7-H16 -7°; hydrogen bond O7-H···N8 2.06 Å	12.9
5	C1-O2-C3-C4 -179°; C4-C5-C6-O7 0°; C5-C6-O7-H16 178°	22.6

**CS(=O)(=O)[C@@H](O)Cc1ccc(C(F)(F)F)cc1**

conformer	shape	energy above the lowest (kJ/mol)
1	C1-S2-C5-O6 70°; S2-C5-O6-H22 58°; S2-C5-C7-C8 -69°; C5-C7-C8-C9 95°; C10-C11-C12-F13 95°	0.0
2	C1-S2-C5-O6 70°; S2-C5-O6-H22 59°; S2-C5-C7-C8 -69°; C5-C7-C8-C9 -83°; C10-C11-C12-F13 48°	0.1
3	C1-S2-C5-O6 -66°; S2-C5-O6-H22 -55°; S2-C5-C7-C8 165°; C5-C7-C8-C9 80°; C10-C11-C12-F13 31°	0.2
4	C1-S2-C5-O6 -54°; S2-C5-O6-H22 -57°; S2-C5-C7-C8 -61°; C5-C7-C8-C9 110°; C10-C11-C12-F13 87°	0.7
5	C1-S2-C5-O6 151°; S2-C5-O6-H22 -38°; S2-C5-C7-C8 68°; C5-C7-C8-C9 72°; C10-C11-C12-F13 -154°; hydrogen bond O6-H···O4 2.12 Å	2.2